# Isomers, computed (isolated molecules, 298.15 K, ±2 kJ/mol)

## C5H10BrN3

isomer	relative enthalpy (kJ/mol)
CN(C)[C@](N)(C#N)CBr	0.0
CN(C)C[C@](N)(Br)C#N	0.4

## C5H6BrF3O3

isomer	relative enthalpy (kJ/mol)
O=C(O)[C@H](Br)CCOC(F)(F)F	0.0
CC(=O)O[C@H](CBr)OC(F)(F)F	14.4
CC(=O)OC[C@H](Br)OC(F)(F)F	30.8